Acidities (calculated, gas phase, 298.15 K, ±0.6 kcal/mol)

O=C(NCC(F)(F)F)c1cccc(Cl)c1:

| ion formed | atom | deprotonation enthalpy (kcal/mol) |
| --- | --- | --- |
| O=C([N-]CC(F)(F)F)c1cccc(Cl)c1 | N | 336.9 |

CC(=O)NC1CCC(CN)C1:

| ion formed | atom | deprotonation enthalpy (kcal/mol) |
| --- | --- | --- |
| CC(=O)[N-]C1CCC(CN)C1 | N | 359.5 |
| [CH2-]C(=O)NC1CCC(CN)C1 | C | 375.4 |

COC(=O)c1ccc2cc(C(N)=O)oc2c1:

| ion formed | atom | deprotonation enthalpy (kcal/mol) |
| --- | --- | --- |
| COC(=O)c1ccc2cc(C([NH-])=O)oc2c1 | N | 348.9 |

O=C(c1ncsn1)C(CCc1cnncc1C(F)F)c1ncn[nH]1:

| ion formed | atom | deprotonation enthalpy (kcal/mol) |
| --- | --- | --- |
| O=C(c1ncsn1)[C-](CCc1cnncc1C(F)F)c1ncn[nH]1 | C | 320.8 |
| O=C(c1ncsn1)C(CCc1cnncc1C(F)F)c1ncn[n-]1 | N | 329.8 |

CC(C)CNS(=O)(=O)c1cccc(N)c1:

| ion formed | atom | deprotonation enthalpy (kcal/mol) |
| --- | --- | --- |
| CC(C)C[N-]S(=O)(=O)c1cccc(N)c1 | N | 344.0 |
| CC(C)CNS(=O)(=O)c1cccc([NH-])c1 | N | 353.7 |

CC(=O)CC1=CC(=O)C=CC1=O:

| ion formed | atom | deprotonation enthalpy (kcal/mol) |
| --- | --- | --- |
| CC(=O)[CH-]C1=CC(=O)C=CC1=O | C | 331.6 |
| [CH2-]C(=O)CC1=CC(=O)C=CC1=O | C | 355.8 |

CC(C)c1cncc(O)c1:

| ion formed | atom | deprotonation enthalpy (kcal/mol) |
| --- | --- | --- |
| CC(C)c1cncc([O-])c1 | O | 343.4 |

CC(=O)OC(C)Cc1ccc(F)cc1:

| ion formed | atom | deprotonation enthalpy (kcal/mol) |
| --- | --- | --- |
| [CH2-]C(=O)OC(C)Cc1ccc(F)cc1 | C | 366.2 |

OCCCC(O)O:

| ion formed | atom | deprotonation enthalpy (kcal/mol) |
| --- | --- | --- |
| [O-]C(O)CCCO | O | 351.6 |

CS(=O)(=O)c1cccc(CCCl)c1:

| ion formed | atom | deprotonation enthalpy (kcal/mol) |
| --- | --- | --- |
| [CH2-]S(=O)(=O)c1cccc(CCCl)c1 | C | 360.3 |